Bond lengths and angles, calculated (isolated molecules, atoms numbered as in the SMILES, hydrogens last)

C=C[C@@H]1CC[C@H](c2ccc(F)cc2)C1:

bond: length (Å)
C1=C2: 1.332
C2-C3: 1.491
C3-C4: 1.537
C4-C5: 1.541
C5-C6: 1.552
C6-C7: 1.505
C7:C8: 1.393
C8:C9: 1.393
C9:C10: 1.380
C10-F11: 1.345
C10:C12: 1.384
C12:C13: 1.388
C6-C14: 1.534
C14-C3: 1.529
C13:C7: 1.398
C1-H15: 1.082
C1-H16: 1.080
C2-H17: 1.087
C3-H18: 1.094
C4-H19: 1.089
C4-H20: 1.092
C5-H21: 1.089
C5-H22: 1.089
C6-H23: 1.093
C8-H24: 1.082
C9-H25: 1.080
C12-H26: 1.080
C13-H27: 1.083
C14-H28: 1.094
C14-H29: 1.089

angle: value (degrees)
C1-C2-C3: 125.0
C2-C3-C4: 113.5
C2-C3-C14: 114.2
C4-C3-C14: 101.9
C3-C4-C5: 105.6
C4-C5-C6: 106.1
C5-C6-C7: 114.5
C5-C6-C14: 104.0
C7-C6-C14: 114.7
C6-C7-C8: 121.0
C6-C7-C13: 120.9
C8-C7-C13: 118.1
C7-C8-C9: 121.5
C8-C9-C10: 118.4

C=CC[C@@H]1CC[C@@H](C(=O)O)C1:

bond: length (Å)
C1=C2: 1.332
C2-C3: 1.496
C3-C4: 1.524
C4-C5: 1.527
C5-C6: 1.531
C6-C7: 1.562
C7-C8: 1.503
C8=O9: 1.204
C8-O10: 1.352
C7-C11: 1.533
C11-C4: 1.528
C1-H12: 1.082
C1-H13: 1.080
C2-H14: 1.086
C3-H15: 1.094
C3-H16: 1.094
C4-H17: 1.095
C5-H18: 1.094
C5-H19: 1.088
C6-H20: 1.091
C6-H21: 1.087
C7-H22: 1.089
O10-H23: 0.965
C11-H24: 1.093
C11-H25: 1.088

angle: value (degrees)
C1-C2-C3: 124.7
C2-C3-C4: 112.7
C3-C4-C5: 114.6
C3-C4-C11: 113.7
C5-C4-C11: 102.1
C4-C5-C6: 104.0
C5-C6-C7: 105.1
C6-C7-C8: 109.1
C6-C7-C11: 105.5
C8-C7-C11: 112.1
C7-C8-O9: 126.5
C7-C8-O10: 111.4
O9-C8-O10: 122.1
C7-C11-C4: 105.0

C=CC[C@@H]1CC[C@H](C(=O)O)C1:

bond: length (Å)
C1=C2: 1.332
C2-C3: 1.496
C3-C4: 1.525
C4-C5: 1.527
C5-C6: 1.524
C6-C7: 1.553
C7-C8: 1.505
C8=O9: 1.204
C8-O10: 1.352
C7-C11: 1.541
C11-C4: 1.537
C1-H12: 1.082
C1-H13: 1.080
C2-H14: 1.086
C3-H15: 1.093
C3-H16: 1.094
C4-H17: 1.096
C5-H18: 1.094
C5-H19: 1.089
C6-H20: 1.090
C6-H21: 1.089
C7-H22: 1.088
O10-H23: 0.965
C11-H24: 1.089
C11-H25: 1.090

angle: value (degrees)
C1-C2-C3: 124.6
C2-C3-C4: 112.7
C3-C4-C5: 114.7
C3-C4-C11: 113.0
C5-C4-C11: 103.3
C4-C5-C6: 102.9
C5-C6-C7: 103.8
C6-C7-C8: 108.6
C6-C7-C11: 105.2
C8-C7-C11: 112.3
C7-C8-O9: 126.6
C7-C8-O10: 111.3
O9-C8-O10: 122.0
C7-C11-C4: 106.5

C=CC[C@@H]1CC[C@H](C(=O)OC)C1:

bond: length (Å)
C1=C2: 1.332
C2-C3: 1.496
C3-C4: 1.524
C4-C5: 1.526
C5-C6: 1.524
C6-C7: 1.555
C7-C8: 1.507
C8=O9: 1.206
C8-O10: 1.345
O10-C11: 1.431
C7-C12: 1.541
C12-C4: 1.535
C1-H13: 1.081
C1-H14: 1.082
C2-H15: 1.086
C3-H16: 1.093
C3-H17: 1.094
C4-H18: 1.096
C5-H19: 1.089
C5-H20: 1.094
C6-H21: 1.090
C6-H22: 1.089
C7-H23: 1.088
C11-H24: 1.084
C11-H25: 1.087
C11-H26: 1.087
C12-H27: 1.091
C12-H28: 1.089

angle: value (degrees)
C1-C2-C3: 124.7
C2-C3-C4: 112.7
C3-C4-C5: 114.8
C3-C4-C12: 113.1
C5-C4-C12: 102.8
C4-C5-C6: 102.8
C5-C6-C7: 104.2
C6-C7-C8: 108.7
C6-C7-C12: 105.2
C8-C7-C12: 112.4
C7-C8-O9: 126.0
C7-C8-O10: 111.0
O9-C8-O10: 122.9
C8-O10-C11: 114.5

C=CC[C@@H]1CC[C@@H](C=O)C1:

bond: length (Å)
C1=C2: 1.332
C2-C3: 1.496
C3-C4: 1.524
C4-C5: 1.528
C5-C6: 1.537
C6-C7: 1.541
C7-C8: 1.509
C8=O9: 1.206
C7-C10: 1.545
C10-C4: 1.527
C1-H11: 1.080
C1-H12: 1.082
C2-H13: 1.086
C3-H14: 1.094
C3-H15: 1.094
C4-H16: 1.096
C5-H17: 1.089
C5-H18: 1.094
C6-H19: 1.088
C6-H20: 1.089
C7-H21: 1.092
C8-H22: 1.107
C10-H23: 1.091
C10-H24: 1.093

angle: value (degrees)
C1-C2-C3: 124.8
C2-C3-C4: 112.6
C3-C4-C5: 114.3
C3-C4-C10: 114.2
C5-C4-C10: 102.0
C4-C5-C6: 104.6
C5-C6-C7: 105.7
C6-C7-C8: 113.5
C6-C7-C10: 105.7
C8-C7-C10: 108.1
C7-C8-O9: 125.8
C7-C10-C4: 103.5